# Bonds broken and formed, computed (isolated molecules, 298.15 K, bond dissociation enthalpies in kJ/mol, ±2 kJ/mol)

NCc1cnccc1[N+](=O)[O-] + ClCl → Cl + NCc1cncc(Cl)c1[N+](=O)[O-]; broken H-C in NCc1cnccc1[N+](=O)[O-] 484.1, Cl-Cl in ClCl 242.0; formed H-Cl in Cl 431.1, C-Cl in NCc1cncc(Cl)c1[N+](=O)[O-] 396.1; ΔH 726.1 - 827.2 = -101.1 kJ/mol